**Computed conformers (isolated molecules, atoms numbered as in the SMILES, hydrogens last, ±0.004 eV)**

CC(=O)Cc1ccc([C@H]2CO2)[nH]1:

| conformer | shape | energy above the lowest (eV) |
| --- | --- | --- |
| 1 | C1-C2-C4-C5 95°; C2-C4-C5-C6 -126°; C7-C8-C9-C10 131° | 0.000 |
| 2 | C1-C2-C4-C5 -94°; C2-C4-C5-C6 122°; C7-C8-C9-C10 131° | 0.002 |
| 3 | C1-C2-C4-C5 111°; C2-C4-C5-C6 -130°; C7-C8-C9-C10 130° | 0.003 |
| 4 | C1-C2-C4-C5 -134°; C2-C4-C5-C6 138°; C7-C8-C9-C10 -53°; hydrogen bond N12-H···O3 2.19 Å | 0.080 |
| 5 | C1-C2-C4-C5 116°; C2-C4-C5-C6 -132°; C7-C8-C9-C10 -54°; hydrogen bond N12-H···O3 2.28 Å | 0.082 |

CC(=O)Cc1ccc(CC(=O)O)[nH]1:

| conformer | shape | energy above the lowest (eV) |
| --- | --- | --- |
| 1 | C1-C2-C4-C5 85°; C2-C4-C5-C6 -121°; C7-C8-C9-C10 -141°; C8-C9-C10-O11 -37°; C9-C10-O12-H23 177°; hydrogen bond N13-H···O11 2.25 Å | 0.000 |
| 2 | C1-C2-C4-C5 -83°; C2-C4-C5-C6 119°; C7-C8-C9-C10 -143°; C8-C9-C10-O11 -34°; C9-C10-O12-H23 177°; hydrogen bond N13-H···O11 2.22 Å | 0.003 |

CC(=O)Cc1ccc(OC(C)=O)[nH]1:

| conformer | shape | energy above the lowest (eV) |
| --- | --- | --- |
| 1 | C1-C2-C4-C5 86°; C2-C4-C5-C6 -118°; C7-C8-O9-C10 -180°; C8-O9-C10-C11 180°; hydrogen bond N13-H···O12 2.05 Å | 0.000 |
| 2 | C1-C2-C4-C5 140°; C2-C4-C5-C6 -135°; C7-C8-O9-C10 -180°; C8-O9-C10-C11 179°; hydrogen bond N13-H···O3 2.30 Å; hydrogen bond N13-H···O12 2.08 Å | 0.015 |
| 3 | C1-C2-C4-C5 -104°; C2-C4-C5-C6 126°; C7-C8-O9-C10 1°; C8-O9-C10-C11 -179° | 0.028 |

CC(=O)Cc1ccc([S@](C)=O)[nH]1:

| conformer | shape | energy above the lowest (eV) |
| --- | --- | --- |
| 1 | C1-C2-C4-C5 -151°; C2-C4-C5-C6 143°; C7-C8-S9-C10 -93°; hydrogen bond N12-H···O3 2.26 Å | 0.000 |
| 2 | C1-C2-C4-C5 -143°; C2-C4-C5-C6 139°; C7-C8-S9-C10 -93°; hydrogen bond N12-H···O3 2.28 Å | 0.001 |
| 3 | C1-C2-C4-C5 -106°; C2-C4-C5-C6 127°; C7-C8-S9-C10 -88° | 0.007 |
| 4 | C1-C2-C4-C5 -92°; C2-C4-C5-C6 121°; C7-C8-S9-C10 -87° | 0.008 |
| 5 | C1-C2-C4-C5 102°; C2-C4-C5-C6 -125°; C7-C8-S9-C10 -89° | 0.010 |

CC(=O)Cc1ccc([Si](C)(C)C)[nH]1:

| conformer | shape | energy above the lowest (eV) |
| --- | --- | --- |
| 1 | C1-C2-C4-C5 -96°; C2-C4-C5-C6 125°; C7-C8-Si9-C10 -127° | 0.000 |
| 2 | C1-C2-C4-C5 -100°; C2-C4-C5-C6 129°; C7-C8-Si9-C10 12° | 0.001 |
| 3 | C1-C2-C4-C5 -138°; C2-C4-C5-C6 141°; C7-C8-Si9-C10 126°; hydrogen bond N13-H···O3 2.17 Å | 0.003 |
| 4 | C1-C2-C4-C5 140°; C2-C4-C5-C6 -140°; C7-C8-Si9-C10 -102°; hydrogen bond N13-H···O3 2.17 Å | 0.005 |
| 5 | C1-C2-C4-C5 148°; C2-C4-C5-C6 -147°; C7-C8-Si9-C10 -21°; hydrogen bond N13-H···O3 2.14 Å | 0.006 |

CC(=O)Nc1ccc(C(F)F)[nH]1:

| conformer | shape | energy above the lowest (eV) |
| --- | --- | --- |
| 1 | C1-C2-N4-C5 -179°; C2-N4-C5-C6 179°; C7-C8-C9-F10 -128°; hydrogen bond N12-H···O3 2.01 Å | 0.000 |
| 2 | C1-C2-N4-C5 -7°; C2-N4-C5-C6 -87°; C7-C8-C9-F10 123° | 0.131 |
| 3 | C1-C2-N4-C5 177°; C2-N4-C5-C6 3°; C7-C8-C9-F10 121° | 0.181 |
| 4 | C1-C2-N4-C5 0°; C2-N4-C5-C6 2°; C7-C8-C9-F10 -123° | 0.258 |
| 5 | C1-C2-N4-C5 1°; C2-N4-C5-C6 177°; C7-C8-C9-F10 -119° | 0.278 |